## Heats of reaction, computed (isolated molecules, 298.15 K, ±0.03 eV)

reaction: type; ΔH (eV); ΔG (eV)
Cc1ncnn1C(=O)O + methanol, CO = COC(=O)n1ncnc1C + water, O: esterification with methanol; -0.083; -0.043
Cc1ncnn1C(=O)O + nitric acid, O[N+](=O)[O-] = Cc1nc([N+](=O)[O-])nn1C(=O)O + water, O: nitration of the aromatic ring with nitric acid; -0.861; -0.809